Isomers (computed, gas phase, 298.15 K)

C8H15N3 (±0.9 kJ/mol)

| isomer | enthalpy above the lowest of these (kJ/mol) |
| --- | --- |
| CN(C)[C@H]1CCC[C@H](C#N)N1 | 0 |
| CN(C)[C@H]1CCC[C@@H](C#N)N1 | 6 |

C10H17NO2 (±1 kJ/mol)

| isomer | enthalpy above the lowest of these (kJ/mol) |
| --- | --- |
| C=C(CO/C=C/C(C)(C)C)C(N)=O | 0 |
| C=C(CO/C=C\C(C)(C)C)C(N)=O | 5 |

C8H17N3O5S (±1.1 kJ/mol)

| isomer | enthalpy above the lowest of these (kJ/mol) |
| --- | --- |
| CN[C@H]1[C@@H](S(C)(=O)=O)[C@H]([N+](=O)[O-])CC[C@H]1NO | 0 |
| CN[C@H]1[C@@H](S(C)(=O)=O)[C@H]([N+](=O)[O-])CC[C@@H]1NO | 1 |
| CN[C@H]1[C@H](S(C)(=O)=O)[C@H]([N+](=O)[O-])CC[C@H]1NO | 1 |
| CN[C@H]1[C@H](S(C)(=O)=O)[C@H]([N+](=O)[O-])CC[C@@H]1NO | 12 |

C11H14O3S (±1 kJ/mol)

| isomer | enthalpy above the lowest of these (kJ/mol) |
| --- | --- |
| Cc1ccc(CC(=O)[C@H](O)[S@@](C)=O)cc1 | 0 |
| Cc1ccc(CC(=O)[C@H](O)[S@](C)=O)cc1 | 1 |

C11H8F2O (±3 kJ/mol)

| isomer | enthalpy above the lowest of these (kJ/mol) |
| --- | --- |
| FC(F)c1ccc(-c2ccco2)cc1 | 0 |
| FCc1ccc(-c2ccc(F)cc2)o1 | 23 |

C10H10BrFO (±2 kJ/mol)

| isomer | enthalpy above the lowest of these (kJ/mol) |
| --- | --- |
| CC(=O)[C@H](Br)Cc1ccc(F)cc1 | 0 |
| O=CCC[C@H](Br)c1ccc(F)cc1 | 22 |
| O=CC[C@H](Br)Cc1ccc(F)cc1 | 24 |
| Fc1ccc([C@H](Br)C[C@H]2CO2)cc1 | 119 |

C14H20FN5O3S (±1.4 kJ/mol)

| isomer | enthalpy above the lowest of these (kJ/mol) |
| --- | --- |
| COC(=O)[C@]12[C@H](F)[C@H]1CCC[C@@H]2N(CN)C(=O)N(C)c1csnn1 | 0 |
| COC(=O)[C@]12[C@@H](F)[C@H]1CCC[C@@H]2N(CN)C(=O)N(C)c1csnn1 | 3 |
| COC(=O)[C@]12[C@H](N(CN)C(=O)N(C)c3csnn3)CCC[C@@H]1[C@H]2F | 109 |

C6H14O5S (±0.9 kJ/mol)

| isomer | enthalpy above the lowest of these (kJ/mol) |
| --- | --- |
| CS(=O)(=O)[C@H](O)[C@@H](O)CCCO | 0 |
| CS(=O)(=O)[C@H](O)[C@H](O)CCCO | 7 |